## Calculated conformers (gas phase, atoms numbered as in the SMILES, hydrogens last, ±0.004 eV)

### C[C@@](CCF)(Oc1nnon1)[C@@H](O)Br

{"conformer": "1", "shape": "C1-C2-C3-C4 58°; C2-C3-C4-F5 -75°; C1-C2-O6-C7 60°; C2-O6-C7-N8 -173°; C1-C2-C12-O13 69°", "delta_e_ev": 0.000}
{"conformer": "2", "shape": "C1-C2-C3-C4 52°; C2-C3-C4-F5 174°; C1-C2-O6-C7 176°; C2-O6-C7-N8 171°; C1-C2-C12-O13 157°; hydrogen bond O13-H···N11 1.91 Å", "delta_e_ev": 0.018}
{"conformer": "3", "shape": "C1-C2-C3-C4 179°; C2-C3-C4-F5 -169°; C1-C2-O6-C7 63°; C2-O6-C7-N8 -178°; C1-C2-C12-O13 77°", "delta_e_ev": 0.079}
{"conformer": "4", "shape": "C1-C2-C3-C4 -70°; C2-C3-C4-F5 168°; C1-C2-O6-C7 58°; C2-O6-C7-N8 -174°; C1-C2-C12-O13 60°", "delta_e_ev": 0.091}
{"conformer": "5", "shape": "C1-C2-C3-C4 172°; C2-C3-C4-F5 -64°; C1-C2-O6-C7 -65°; C2-O6-C7-N8 5°; C1-C2-C12-O13 -171°", "delta_e_ev": 0.132}

### CC(C)(C)[C@@]1(CCO)CCO[C@@H]1[C@@](C)(CCN)CNc1nnco1

{"conformer": "1", "shape": "C1-C2-C5-C6 164°; C2-C5-C6-C7 163°; C5-C6-C7-O8 -80°; C6-C7-O8-H38 -176°; O11-C12-C13-C14 -50°; hydrogen bond N19-H···N17 2.02 Å", "delta_e_ev": 0.000}
{"conformer": "2", "shape": "C1-C2-C5-C6 70°; C2-C5-C6-C7 89°; C5-C6-C7-O8 174°; C6-C7-O8-H38 -68°; O11-C12-C13-C14 83°; hydrogen bond O8-H···N21 2.14 Å", "delta_e_ev": 0.009}
{"conformer": "3", "shape": "C1-C2-C5-C6 -163°; C2-C5-C6-C7 -52°; C5-C6-C7-O8 -173°; C6-C7-O8-H38 62°; O11-C12-C13-C14 168°; hydrogen bond N19-H···O11 2.06 Å", "delta_e_ev": 0.046}
{"conformer": "4", "shape": "C1-C2-C5-C6 -48°; C2-C5-C6-C7 -51°; C5-C6-C7-O8 -165°; C6-C7-O8-H38 48°; O11-C12-C13-C14 53°", "delta_e_ev": 0.055}
{"conformer": "5", "shape": "C1-C2-C5-C6 -71°; C2-C5-C6-C7 152°; C5-C6-C7-O8 -178°; C6-C7-O8-H38 -54°; O11-C12-C13-C14 -57°; hydrogen bond N17-H···N21 2.16 Å", "delta_e_ev": 0.144}